Proton affinities (calculated, isolated molecules, 298.15 K, ±0.5 kcal/mol):

**Cc1nnnn1C(N)=O**

{"ion_formed": "Cc1[nH+]nnn1C(N)=O", "atom": "N", "proton_affinity_kcal_per_mol": 208.8}
{"ion_formed": "Cc1n[nH+]nn1C(N)=O", "atom": "N", "proton_affinity_kcal_per_mol": 204.3}
{"ion_formed": "Cc1nn[nH+]n1C(N)=O", "atom": "N", "proton_affinity_kcal_per_mol": 189.5}
{"ion_formed": "Cc1nnnn1C(N)=[OH+]", "atom": "O", "proton_affinity_kcal_per_mol": 187.0}

**COc1cccc(C(=O)CC(C)C)c1**

{"ion_formed": "COc1cccc(C(=[OH+])CC(C)C)c1", "atom": "O", "proton_affinity_kcal_per_mol": 210.2}
{"ion_formed": "C[OH+]c1cccc(C(=O)CC(C)C)c1", "atom": "O", "proton_affinity_kcal_per_mol": 186.5}

**CC(=O)NC=CBr**

{"ion_formed": "CC(=[OH+])NC=CBr", "atom": "O", "proton_affinity_kcal_per_mol": 207.3}